Computed geometry and vibrations of O=C(CB(O)O)C[C@@H](O)CCl, C5H10BClO4 (isolated molecules, Å, at the energy minimum)

21
C5H10BClO4
C 0.850 -0.659 0.142
O -2.205 0.862 0.303
H 0.776 2.467 -0.507
H 1.765 0.555 -1.358
O -0.002 -1.063 -2.035
H 1.614 -1.440 0.173
H -1.318 -2.229 0.604
O -3.757 -0.865 0.533
C -0.220 -1.121 -0.845
Cl 3.316 2.596 0.010
H 2.377 1.127 1.581
O 0.436 1.625 -0.190
C -1.511 -1.608 -0.275
B -2.503 -0.453 0.196
C 2.658 1.020 0.537
H 0.441 -0.546 1.147
H -2.025 -2.220 -1.015
H 3.455 0.290 0.432
H -1.309 1.139 0.064
C 1.464 0.648 -0.313
H -4.300 -0.126 0.816

Frequencies (harmonic, cm-1): 41, 65, 68, 92, 115, 156, 167, 252, 259, 334, 355, 381, 454, 464, 474, 504, 598, 605, 615, 756, 764, 783, 849, 872, 900, 922, 1035, 1041, 1063, 1083, 1128, 1147, 1174, 1203, 1228, 1241, 1276, 1307, 1350, 1368, 1407, 1434, 1443, 1456, 1467, 1480, 1769, 3039, 3048, 3067, 3090, 3103, 3117, 3160, 3674, 3813, 3853
Zero-point energy: 4.458 eV
Entropy at 298.15 K (vibrations below 60 cm^-1 counted as 60): 463.6 J/(mol K)
Rotational constants (GHz): 1.948, 0.413, 0.370